**Computed proton affinities of C#CCCC(O)C1CO1 (isolated molecules, 298.15 K, machine-learned potential, ±2 kJ/mol)**

ion formed: atom; proton affinity (kJ/mol)
- C#CCCC(O)C1C[OH+]1: O; 840
- C#CCCC([OH2+])C1CO1: O; 837